Conformers (computed, gas phase, atoms numbered as in the SMILES, hydrogens last, ±0.1 kcal/mol)

COCCCc1ccc([N+](=O)[O-])cc1:

conformer	shape	ΔE (kcal/mol)
1	C1-O2-C3-C4 -178°; O2-C3-C4-C5 56°; C3-C4-C5-C6 58°; C4-C5-C6-C7 81°; C8-C9-N10-O11 -1°	0.00
2	C1-O2-C3-C4 -179°; O2-C3-C4-C5 61°; C3-C4-C5-C6 179°; C4-C5-C6-C7 -92°; C8-C9-N10-O11 0°	0.86
3	C1-O2-C3-C4 71°; O2-C3-C4-C5 52°; C3-C4-C5-C6 61°; C4-C5-C6-C7 85°; C8-C9-N10-O11 179°	1.33
4	C1-O2-C3-C4 -180°; O2-C3-C4-C5 -180°; C3-C4-C5-C6 -180°; C4-C5-C6-C7 -89°; C8-C9-N10-O11 0°	1.74

COCCOC(F)(F)F:

conformer	shape	ΔE (kcal/mol)
1	C1-O2-C3-C4 177°; O2-C3-C4-O5 -73°; C3-C4-O5-C6 174°; C4-O5-C6-F7 59°	0.00
2	C1-O2-C3-C4 180°; O2-C3-C4-O5 -179°; C3-C4-O5-C6 179°; C4-O5-C6-F7 -60°	0.11
3	C1-O2-C3-C4 81°; O2-C3-C4-O5 -77°; C3-C4-O5-C6 176°; C4-O5-C6-F7 -63°	0.71
4	C1-O2-C3-C4 75°; O2-C3-C4-O5 66°; C3-C4-O5-C6 -175°; C4-O5-C6-F7 -58°	1.22
5	C1-O2-C3-C4 174°; O2-C3-C4-O5 -61°; C3-C4-O5-C6 -67°; C4-O5-C6-F7 -165°	1.38

COCCOc1ccccc1:

conformer	shape	ΔE (kcal/mol)
1	C1-O2-C3-C4 179°; O2-C3-C4-O5 180°; C3-C4-O5-C6 180°; C4-O5-C6-C7 0°	0.00
2	C1-O2-C3-C4 -176°; O2-C3-C4-O5 73°; C3-C4-O5-C6 -179°; C4-O5-C6-C7 0°	0.30
3	C1-O2-C3-C4 82°; O2-C3-C4-O5 -77°; C3-C4-O5-C6 -180°; C4-O5-C6-C7 -1°	0.62
4	C1-O2-C3-C4 87°; O2-C3-C4-O5 -74°; C3-C4-O5-C6 179°; C4-O5-C6-C7 0°	0.64
5	C1-O2-C3-C4 -177°; O2-C3-C4-O5 -179°; C3-C4-O5-C6 81°; C4-O5-C6-C7 -180°	0.99